Distorted molecules: computed forces (eV/Å, ±0.009) and positions (Å); atoms in the order of the SMILES, hydrogens last

O=C(O)Cc1cccnc1F:

Energy above the relaxed shape: 0.203 eV

17
forces, positions
O 0.146 -0.067 0.062 2.062 -1.266 0.547
C 0.314 0.077 0.303 2.044 -0.142 0.964
O -0.120 -0.584 -0.323 3.026 0.388 1.743
C -0.590 0.993 0.859 0.982 0.866 0.692
C -0.294 0.158 -0.773 -0.224 0.298 0.025
C -1.092 -1.638 2.353 -0.511 0.532 -1.343
C -0.456 -0.257 0.619 -1.629 -0.096 -1.888
C 1.013 0.966 -0.961 -2.436 -0.890 -1.055
N -1.912 -1.281 0.603 -2.138 -1.077 0.221
C 2.129 1.369 -1.154 -1.124 -0.522 0.744
F -0.220 -0.193 0.403 -0.835 -0.740 2.019
H -0.020 0.226 0.086 3.669 -0.331 1.836
H 0.169 -0.591 -0.486 0.715 1.383 1.644
H 0.147 0.057 -0.378 1.423 1.668 0.112
H 1.005 0.927 -0.909 0.109 1.148 -1.906
H -0.052 0.058 -0.326 -1.900 0.035 -2.916
H -0.168 -0.220 0.022 -3.325 -1.351 -1.443

CC(=O)N/C=C\C(=O)CCC(=O)O:

Energy above the relaxed shape: 0.159 eV

24
forces, positions
C -0.017 0.026 0.010 -2.673 -2.386 -2.120
C 0.013 -0.005 -0.005 -1.235 -2.136 -2.481
O -0.003 0.003 0.004 -0.658 -2.690 -3.389
N -0.009 -0.003 0.008 -0.607 -1.203 -1.671
C 0.011 0.028 0.024 0.706 -0.869 -1.835
C 0.001 -0.006 -0.042 1.358 0.029 -1.062
C 0.126 -0.083 0.012 0.719 0.739 0.036
O -0.019 0.023 0.024 -0.464 0.586 0.331
C 1.964 -1.069 0.634 1.582 1.710 0.813
C 0.066 -0.041 0.004 0.869 2.262 2.027
C 0.019 -0.090 0.028 0.634 1.193 3.057
O -0.044 0.068 0.019 1.185 0.123 3.091
O 0.010 -0.014 -0.002 -0.258 1.582 3.988
H -0.005 -0.009 -0.005 -3.102 -3.074 -2.839
H 0.003 -0.001 -0.001 -2.736 -2.813 -1.120
H 0.006 -0.012 0.002 -3.233 -1.451 -2.121
H 0.004 -0.008 -0.022 -1.093 -0.739 -0.912
H 0.004 0.003 -0.002 1.195 -1.392 -2.644
H -0.018 -0.005 0.008 2.402 0.220 -1.263
H -2.215 1.235 -0.715 2.591 1.145 1.132
H 0.081 -0.052 0.040 1.870 2.517 0.134
H 0.007 0.006 0.000 1.461 3.045 2.502
H 0.011 -0.015 -0.011 -0.092 2.699 1.762
H 0.002 0.017 -0.015 -0.331 0.850 4.614

N#CC(=S)CCC(=O)O:

Energy above the relaxed shape: 0.188 eV

14
forces, positions
N -0.417 -0.248 0.185 2.965 2.064 -1.724
C 0.932 0.565 -0.591 1.948 1.598 -1.399
C -1.744 -0.244 -0.656 0.705 1.068 -0.978
S 1.226 0.056 0.763 -0.608 1.054 -2.000
C -1.277 -0.573 0.643 0.693 0.577 0.428
C 0.844 -0.818 -0.117 -0.637 -0.046 0.904
C 2.680 -0.349 0.169 -0.921 -1.385 0.213
O -1.781 0.935 0.535 -0.037 -2.049 -0.329
O -0.459 0.807 0.228 -2.160 -1.795 0.427
H 0.544 -0.295 -0.079 1.458 -0.168 0.551
H 0.181 0.353 0.088 0.940 1.393 1.094
H -0.026 0.067 -0.650 -0.578 -0.245 1.995
H -0.690 0.698 -0.068 -1.471 0.586 0.728
H -0.013 -0.952 -0.450 -2.285 -2.629 -0.002

COc1ccc(C(=C=O)CS(C)(=O)=O)cc1:

Energy above the relaxed shape: 8.419 eV

28
forces, positions
C -1.855 -1.330 5.120 -4.413 1.474 0.391
O -2.440 -0.107 0.726 -3.199 1.770 1.084
C 8.270 1.759 -1.224 -2.108 1.308 0.586
C -6.213 -3.546 -3.802 -0.782 1.823 1.255
C 6.816 0.653 3.279 0.301 1.291 0.682
C -2.086 -0.329 -3.375 0.543 0.528 -0.404
C 0.499 -0.864 -2.124 1.878 0.224 -0.983
C -2.556 -1.061 33.818 2.116 0.152 -2.394
O 1.006 1.373 -30.596 2.124 0.202 -3.381
C -1.406 3.753 4.348 2.888 -0.411 -0.118
S 3.261 -7.172 -2.982 2.814 -2.060 0.227
C -0.919 1.291 0.529 1.296 -2.447 0.827
O -1.489 1.797 -2.089 3.751 -2.515 1.298
O 0.060 2.159 3.138 2.910 -2.774 -1.127
C 12.770 -5.690 -5.429 -0.692 0.271 -1.100
C -17.942 3.641 5.507 -1.748 0.704 -0.733
H 2.206 -1.805 -1.353 -5.315 2.019 0.969
H 0.269 3.310 -5.745 -4.302 1.805 -0.503
H -0.517 0.021 1.535 -4.485 0.408 0.093
H 0.286 1.526 2.729 -0.918 2.204 2.179
H -2.220 0.418 -0.830 1.340 1.419 1.260
H 0.284 -1.251 -2.997 2.789 0.106 1.041
H 2.012 0.053 -0.589 3.871 -0.186 -0.358
H 0.752 -2.806 0.221 1.115 -3.417 1.099
H -1.147 1.118 -1.307 0.459 -2.202 0.263
H -0.674 1.324 1.964 1.320 -1.950 1.734
H -0.014 1.014 1.097 -0.645 -0.394 -2.024
H 2.985 0.751 0.430 -2.822 0.353 -1.216